## Enthalpies of homolysis (computed, gas phase, 298.15 K, some bonds left out, ±0.02 eV)

### CP(C)c1cnon1

{"bond": "C-P", "radicals_formed": "[CH3] + C[P]c1cnon1", "enthalpy_of_homolysis_ev": 3.100}
{"bond": "C-P", "radicals_formed": "C[P]C + [c]1cnon1", "enthalpy_of_homolysis_ev": 4.072}
{"bond": "C-H", "radicals_formed": "[CH2]P(C)c1cnon1 + [H]", "enthalpy_of_homolysis_ev": 4.281}
{"bond": "C-H", "radicals_formed": "CP(C)c1[c]non1 + [H]", "enthalpy_of_homolysis_ev": 5.168}

### CSc1cc(C=O)no1

{"bond": "C-S", "radicals_formed": "[CH3] + O=Cc1cc([S])on1", "enthalpy_of_homolysis_ev": 2.924}
{"bond": "C-S", "radicals_formed": "C[S] + O=Cc1c[c]on1", "enthalpy_of_homolysis_ev": 4.052}
{"bond": "C-C", "radicals_formed": "CSc1c[c]no1 + [CH]=O", "enthalpy_of_homolysis_ev": 4.366}
{"bond": "C-H", "radicals_formed": "[CH2]Sc1cc(C=O)no1 + [H]", "enthalpy_of_homolysis_ev": 4.166}
{"bond": "C-H", "radicals_formed": "CSc1[c]c(C=O)no1 + [H]", "enthalpy_of_homolysis_ev": 5.328}
{"bond": "C-H", "radicals_formed": "CSc1cc([C]=O)no1 + [H]", "enthalpy_of_homolysis_ev": 4.033}

### N#CCCCB(O)O

{"bond": "C-C", "radicals_formed": "[C]#N + [CH2]CCB(O)O", "enthalpy_of_homolysis_ev": 5.246}
{"bond": "C-C", "radicals_formed": "[CH2]C#N + [CH2]CB(O)O", "enthalpy_of_homolysis_ev": 3.563}
{"bond": "C-C", "radicals_formed": "[CH2]CC#N + [CH2]B(O)O", "enthalpy_of_homolysis_ev": 3.742}
{"bond": "C-B", "radicals_formed": "[CH2]CCC#N + O[B]O", "enthalpy_of_homolysis_ev": 4.490}
{"bond": "B-O", "radicals_formed": "N#CCCC[B]O + [OH]", "enthalpy_of_homolysis_ev": 6.482}
{"bond": "C-H", "radicals_formed": "N#C[CH]CCB(O)O + [H]", "enthalpy_of_homolysis_ev": 4.010}
{"bond": "C-H", "radicals_formed": "N#CC[CH]CB(O)O + [H]", "enthalpy_of_homolysis_ev": 4.291}
{"bond": "C-H", "radicals_formed": "N#CCC[CH]B(O)O + [H]", "enthalpy_of_homolysis_ev": 4.112}
{"bond": "O-H", "radicals_formed": "N#CCCCB([O])O + [H]", "enthalpy_of_homolysis_ev": 5.025}

### C=COCCOC

{"bond": "C-O", "radicals_formed": "[CH]=C + COCC[O]", "enthalpy_of_homolysis_ev": 4.361}
{"bond": "C-O", "radicals_formed": "C=C[O] + [CH2]COC", "enthalpy_of_homolysis_ev": 2.850}
{"bond": "C-C", "radicals_formed": "[CH2]OC=C + [CH2]OC", "enthalpy_of_homolysis_ev": 3.677}
{"bond": "C-O", "radicals_formed": "[CH2]COC=C + C[O]", "enthalpy_of_homolysis_ev": 3.705}
{"bond": "C-O", "radicals_formed": "C=COCC[O] + [CH3]", "enthalpy_of_homolysis_ev": 3.626}
{"bond": "C-H", "radicals_formed": "[CH]=COCCOC + [H]", "enthalpy_of_homolysis_ev": 4.900}
{"bond": "C-H", "radicals_formed": "C=[C]OCCOC + [H]", "enthalpy_of_homolysis_ev": 4.749}
{"bond": "C-H", "radicals_formed": "C=CO[CH]COC + [H]", "enthalpy_of_homolysis_ev": 4.221}
{"bond": "C-H", "radicals_formed": "C=COC[CH]OC + [H]", "enthalpy_of_homolysis_ev": 4.108}
{"bond": "C-H", "radicals_formed": "[CH2]OCCOC=C + [H]", "enthalpy_of_homolysis_ev": 4.201}

### C=CC(=O)OCN

{"bond": "C-C", "radicals_formed": "[CH]=C + NCO[C]=O", "enthalpy_of_homolysis_ev": 4.527}
{"bond": "C-O", "radicals_formed": "C=C[C]=O + NC[O]", "enthalpy_of_homolysis_ev": 4.334}
{"bond": "C-O", "radicals_formed": "C=CC([O])=O + [CH2]N", "enthalpy_of_homolysis_ev": 3.841}
{"bond": "C-N", "radicals_formed": "[CH2]OC(=O)C=C + [NH2]", "enthalpy_of_homolysis_ev": 3.952}
{"bond": "C-H", "radicals_formed": "[CH]=CC(=O)OCN + [H]", "enthalpy_of_homolysis_ev": 4.910}
{"bond": "C-H", "radicals_formed": "C=[C]C(=O)OCN + [H]", "enthalpy_of_homolysis_ev": 4.902}
{"bond": "C-H", "radicals_formed": "C=CC(=O)O[CH]N + [H]", "enthalpy_of_homolysis_ev": 4.262}
{"bond": "N-H", "radicals_formed": "C=CC(=O)OC[NH] + [H]", "enthalpy_of_homolysis_ev": 4.522}

### CC(=O)NC[N+](=O)[O-]

{"bond": "C-C", "radicals_formed": "[CH3] + O=[C]NC[N+](=O)[O-]", "enthalpy_of_homolysis_ev": 3.959}
{"bond": "C-N", "radicals_formed": "C[C]=O + [NH]C[N+](=O)[O-]", "enthalpy_of_homolysis_ev": 4.155}
{"bond": "C-N", "radicals_formed": "CC([NH])=O + [CH2][N+](=O)[O-]", "enthalpy_of_homolysis_ev": 4.197}
{"bond": "C-H", "radicals_formed": "[CH2]C(=O)NC[N+](=O)[O-] + [H]", "enthalpy_of_homolysis_ev": 4.277}
{"bond": "N-H", "radicals_formed": "CC(=O)[N]C[N+](=O)[O-] + [H]", "enthalpy_of_homolysis_ev": 4.785}
{"bond": "C-N", "radicals_formed": "[CH2]NC(C)=O + O=[N+][O-]", "enthalpy_of_homolysis_ev": 2.415}

### CC(C)(C)CCO

{"bond": "C-C", "radicals_formed": "[CH3] + C[C](C)CCO", "enthalpy_of_homolysis_ev": 3.738}
{"bond": "C-C", "radicals_formed": "C[C](C)C + [CH2]CO", "enthalpy_of_homolysis_ev": 3.702}
{"bond": "C-C", "radicals_formed": "[CH2]C(C)(C)C + [CH2]O", "enthalpy_of_homolysis_ev": 3.703}
{"bond": "C-O", "radicals_formed": "[CH2]CC(C)(C)C + [OH]", "enthalpy_of_homolysis_ev": 4.023}
{"bond": "C-H", "radicals_formed": "[CH2]C(C)(C)CCO + [H]", "enthalpy_of_homolysis_ev": 4.413}
{"bond": "C-H", "radicals_formed": "CC(C)(C)[CH]CO + [H]", "enthalpy_of_homolysis_ev": 4.313}
{"bond": "C-H", "radicals_formed": "CC(C)(C)C[CH]O + [H]", "enthalpy_of_homolysis_ev": 4.068}
{"bond": "O-H", "radicals_formed": "CC(C)(C)CC[O] + [H]", "enthalpy_of_homolysis_ev": 4.525}

### COCSCS

{"bond": "C-O", "radicals_formed": "[CH3] + [O]CSCS", "enthalpy_of_homolysis_ev": 3.583}
{"bond": "C-O", "radicals_formed": "C[O] + [CH2]SCS", "enthalpy_of_homolysis_ev": 3.454}
{"bond": "C-S", "radicals_formed": "[CH2]OC + [S]CS", "enthalpy_of_homolysis_ev": 3.115}
{"bond": "C-S", "radicals_formed": "COC[S] + [CH2]S", "enthalpy_of_homolysis_ev": 2.923}
{"bond": "C-S", "radicals_formed": "[CH2]SCOC + [SH]", "enthalpy_of_homolysis_ev": 2.921}
{"bond": "C-H", "radicals_formed": "[CH2]OCSCS + [H]", "enthalpy_of_homolysis_ev": 4.241}
{"bond": "C-H", "radicals_formed": "CO[CH]SCS + [H]", "enthalpy_of_homolysis_ev": 4.032}
{"bond": "C-H", "radicals_formed": "COCS[CH]S + [H]", "enthalpy_of_homolysis_ev": 3.875}
{"bond": "S-H", "radicals_formed": "COCSC[S] + [H]", "enthalpy_of_homolysis_ev": 3.727}